Bond dissociation enthalpies of O=C(CCCO)CC1CCC1 (computed, isolated molecules, 298.15 K, from a machine-learned potential, ±0.5 kcal/mol)

bond,radicals formed,bond dissociation enthalpy (kcal/mol)
C-C,O=[C]CC1CCC1 + [CH2]CCO,85.5
C-C,[CH2]C(=O)CC1CCC1 + [CH2]CO,85.8
C-C,[CH2]CC(=O)CC1CCC1 + [CH2]O,88.0
C-O,[CH2]CCC(=O)CC1CCC1 + [OH],95.8
C-C,O=[C]CCCO + [CH2]C1CCC1,84.1
C-C,[CH2]C(=O)CCCO + [CH]1CCC1,86.2
C-H,O=C([CH]CCO)CC1CCC1 + [H],91.7
C-H,O=C(C[CH]CO)CC1CCC1 + [H],98.7
C-H,O=C(CC[CH]O)CC1CCC1 + [H],93.3
O-H,[O]CCCC(=O)CC1CCC1 + [H],106.1
C-H,O=C([CH]C1CCC1)CCCO + [H],90.9
C-H,O=C(CCCO)C[C]1CCC1 + [H],96.9
C-H,O=C(CCCO)CC1[CH]CC1 + [H],101.1
C-H,O=C(CCCO)CC1C[CH]C1 + [H],99.9